## Torsional profiles (computed, gas phase, the rest relaxed at each angle, atoms numbered as in the SMILES, hydrogens last, ±0.1 kcal/mol)

### N#Cc1ccc([C@@H]2O[C@@H]2c2ccc(F)cc2)cc1

| C5-C6-C7-O8 angle (degrees) | relative energy (kcal/mol) |
| --- | --- |
| 0 | 0.0 |
| 30 | 0.8 |
| 60 | 2.9 |
| 90 | 2.9 |
| 120 | 1.1 |
| 150 | 0.2 |
| 180 | 0.0 |
| 210 | 0.8 |
| 240 | 2.8 |
| 270 | 2.8 |
| 300 | 1.0 |
| 330 | 0.2 |

### Cc1ccc(/C=C/C=C=O)cc1

| C4-C5-C6-C7 angle (degrees) | relative energy (kcal/mol) |
| --- | --- |
| 0 | 0.0 |
| 30 | 0.2 |
| 60 | 2.2 |
| 90 | 3.9 |
| 120 | 2.1 |
| 150 | 0.2 |
| 180 | 0.0 |
| 210 | 0.2 |
| 240 | 2.1 |
| 270 | 3.9 |
| 300 | 2.2 |
| 330 | 0.2 |

### acrylic acid, C=CC(=O)O

| C1-C2-C3-O4 angle (degrees) | relative energy (kcal/mol) |
| --- | --- |
| 0 | 0.0 |
| 30 | 1.1 |
| 60 | 3.9 |
| 90 | 5.9 |
| 120 | 3.9 |
| 150 | 1.2 |
| 180 | 0.2 |
| 210 | 1.2 |
| 240 | 3.9 |
| 270 | 5.9 |
| 300 | 3.9 |
| 330 | 1.1 |

### C=CCC=N

| C2-C3-C4-N5 angle (degrees) | relative energy (kcal/mol) |
| --- | --- |
| 0 | 0.2 |
| 30 | 0.4 |
| 60 | 1.8 |
| 90 | 1.3 |
| 120 | 0.7 |
| 150 | 1.4 |
| 180 | 2.2 |
| 210 | 1.4 |
| 240 | 0.7 |
| 270 | 1.3 |
| 300 | 1.8 |
| 330 | 0.4 |

### CCOc1ccccc1

| C2-O3-C4-C5 angle (degrees) | relative energy (kcal/mol) |
| --- | --- |
| 0 | 0.0 |
| 30 | 1.0 |
| 60 | 2.6 |
| 90 | 2.8 |
| 120 | 2.7 |
| 150 | 1.1 |
| 180 | 0.0 |
| 210 | 1.1 |
| 240 | 2.7 |
| 270 | 2.8 |
| 300 | 2.6 |
| 330 | 1.0 |

### C#CCC1CCCC1

| C2-C3-C4-C5 angle (degrees) | relative energy (kcal/mol) |
| --- | --- |
| 0 | 4.2 |
| 30 | 2.0 |
| 60 | 0.0 |
| 90 | 1.4 |
| 120 | 3.4 |
| 150 | 1.7 |
| 180 | 0.0 |
| 210 | 1.7 |
| 240 | 3.4 |
| 270 | 1.4 |
| 300 | 0.0 |
| 330 | 2.0 |